Isomers (computed, gas phase, 298.15 K)

**C10H12O3 (±0.6 kcal/mol)**

isomer: relative enthalpy (kcal/mol)
O=C(CCc1ccccc1)OCO: 0.0
O=C(CO)OCCc1ccccc1: 6.1
COCC(=O)OCc1ccccc1: 20.2
C=CCCC(=O)OCc1ccco1: 33.4

**C11H9NO4 (±0.3 kcal/mol)**

C=C/C=C(/C(=O)Oc1ccccc1)[N+](=O)[O-]: 0.0
C=C/C=C(\C(=O)Oc1ccccc1)[N+](=O)[O-]: 0.2

**C4H9NO3 (±0.18 kcal/mol)**

C[C@H](O)[C@@H](O)C(N)=O: 0.0
C[C@H](O)[C@H](O)C(N)=O: 0.2

**C15H18 (±0.7 kcal/mol)**

CCc1cccc2ccc(C(C)C)cc12: 0.0
Cc1ccc2cccc(C(C)(C)C)c2c1: 3.8
CC[C@@H]1C=C[C@H](c2ccc(C)cc2)C=C1: 28.1
C=C(C)[C@H]1CCC=C[C@@H]1c1ccccc1: 30.4
C#C[C@@H]1CC[C@@H](Cc2ccccc2)CC1: 44.1
C#CC[C@@H]1CC[C@@H](c2ccccc2)CC1: 44.3
CC#C[C@H]1CC[C@@H](Cc2ccccc2)C1: 46.6
C=CCc1cccc(/C=C/C2CCC2)c1: 54.6
C#CC/C=C/c1cccc(C(C)(C)C)c1: 59.5
C(=C\[C@H]1C[C@@H]1C1CCC1)/c1ccccc1: 60.3
C(=CCc1ccccc1)=CCC1CCC1: 67.3
C#CC[C@H](CCC1CC1)c1ccccc1: 71.6

**C10H9F3 (±0.6 kcal/mol)**

FC(F)(F)c1cccc2c1CCC2: 0.0
FC(F)(F)c1ccc2c(c1)CCC2: 0.3
C=C(c1ccccc1C)C(F)(F)F: 16.5

**C14H25N7O (±0.3 kcal/mol)**

CC[C@](Cc1nnn[nH]1)(C[C@H]1CN[C@@H]2C[C@@H](C)N[C@H]12)C(N)=O: 0.0
CC[C@](Cc1nnn[nH]1)(C[C@H]1CN[C@@H]2C[C@H](C)N[C@H]12)C(N)=O: 1.4
CC[C@](Cc1nnn[nH]1)(C[C@H]1CN[C@H]2C[C@H](C)N[C@@H]12)C(N)=O: 2.6
CC[C@](Cc1nnn[nH]1)(C[C@H]1CN[C@H]2C[C@@H](C)N[C@@H]12)C(N)=O: 3.4